Reaction energies, calculated (gas phase, 298.15 K, from a machine-learned potential, ±2 kJ/mol)

reaction: type, ΔH (kJ/mol), Gibbs energy of reaction (kJ/mol)
NC(=O)CCCO = C=CCC(N)=O + O: loss of water, 47.7, -2.3
BrC1COCCSC1 = C1=CSCCOC1 + Br: loss of hydrogen bromide, 58.8, 14.7
NCCC(N)=C=O + ClCl = NC(=C=O)CC(N)Cl + Cl: chlorination of a saturated carbon, -151.6, -146.4
OCNc1csnn1 = O=CNc1csnn1 + [H][H]: loss of hydrogen from the alcohol, 18.0, -17.9
C=CCOC(=O)NC + O = CNC(=O)OCCCO: addition of water to the C=C bond, -42.2, 5.7
Oc1csc(Br)n1 + O[N+](=O)[O-] = O=[N+]([O-])c1sc(Br)nc1O + O: nitration of the aromatic ring with nitric acid, -115.3, -107.3
CP(C)C1C=CCC=C1 + Cl = CP(C)C1C=CCC(Cl)C1: addition of hydrogen chloride to the C=C bond, -54.7, -9.3
CCOC(=O)C(N)F + ClCl = CC(Cl)OC(=O)C(N)F + Cl: chlorination of a saturated carbon, -123.7, -120.2